# Conformers, computed (gas phase, atoms numbered as in the SMILES, hydrogens last, from a machine-learned potential, ±0.4 kJ/mol)

## C[Si](C)(C)c1cc(NN)ccc1[Si@](C)(CF)CB(O)O

conformer	shape	ΔE (kJ/mol)
1	C1-Si2-C5-C6 -18°; C6-C7-N8-N9 -158°; C7-N8-N9-H32 34°; C11-C12-Si13-C14 -16°; C12-Si13-C15-F16 175°	0.00
2	C1-Si2-C5-C6 -19°; C6-C7-N8-N9 159°; C7-N8-N9-H32 84°; C11-C12-Si13-C14 -15°; C12-Si13-C15-F16 176°	0.64
3	C1-Si2-C5-C6 -101°; C6-C7-N8-N9 -25°; C7-N8-N9-H32 84°; C11-C12-Si13-C14 135°; C12-Si13-C15-F16 171°	1.71
4	C1-Si2-C5-C6 6°; C6-C7-N8-N9 -23°; C7-N8-N9-H32 -93°; C11-C12-Si13-C14 156°; C12-Si13-C15-F16 179°	3.21
5	C1-Si2-C5-C6 166°; C6-C7-N8-N9 23°; C7-N8-N9-H32 92°; C11-C12-Si13-C14 -119°; C12-Si13-C15-F16 39°	9.18

## C[Si](C)(C)c1cc(NN)nc(C(F)F)c1

conformer	shape	ΔE (kJ/mol)
1	C1-Si2-C5-C6 51°; C6-C7-N8-N9 -166°; C7-N8-N9-H27 -85°; N10-C11-C12-F13 162°	0.00
2	C1-Si2-C5-C6 -83°; C6-C7-N8-N9 -166°; C7-N8-N9-H27 29°; N10-C11-C12-F13 91°	0.54
3	C1-Si2-C5-C6 -12°; C6-C7-N8-N9 24°; C7-N8-N9-H27 -144°; N10-C11-C12-F13 84°	2.61
4	C1-Si2-C5-C6 -15°; C6-C7-N8-N9 -25°; C7-N8-N9-H27 -96°; N10-C11-C12-F13 98°	3.10
5	C1-Si2-C5-C6 124°; C6-C7-N8-N9 -23°; C7-N8-N9-H27 -37°; N10-C11-C12-F13 102°	3.14

## C[Si](C)(C)c1cc(NS(=O)(=O)c2nnco2)ccn1

conformer	shape	ΔE (kJ/mol)
1	C1-Si2-C5-C6 120°; C6-C7-N8-S9 -122°; C7-N8-S9-O10 177°; N8-S9-C12-N13 23°	0.00
2	C1-Si2-C5-C6 -3°; C6-C7-N8-S9 15°; C7-N8-S9-O10 -54°; N8-S9-C12-N13 -107°	3.51
3	C1-Si2-C5-C6 -70°; C6-C7-N8-S9 -56°; C7-N8-S9-O10 48°; N8-S9-C12-N13 -21°	4.46

## C[Si](C)(C)c1cc(O)c(/N=C/[C@H]2CC[C@](F)(C(F)F)C2)c(O)c1

conformer	shape	ΔE (kJ/mol)
1	C1-Si2-C5-C6 -133°; C6-C7-O8-H34 0°; C7-C9-N10-C11 -1°; N10-C11-C12-C13 120°; C14-C15-C17-F18 -66°; hydrogen bond O22-H···N10 1.99 Å	0.00
2	C1-Si2-C5-C6 -143°; C6-C7-O8-H34 3°; C7-C9-N10-C11 -12°; N10-C11-C12-C13 119°; C14-C15-C17-F18 52°; hydrogen bond O22-H···N10 1.99 Å	0.41
3	C1-Si2-C5-C6 161°; C6-C7-O8-H34 0°; C7-C9-N10-C11 2°; N10-C11-C12-C13 118°; C14-C15-C17-F18 -176°; hydrogen bond O22-H···N10 1.99 Å	0.95
4	C1-Si2-C5-C6 38°; C6-C7-O8-H34 -177°; C7-C9-N10-C11 162°; N10-C11-C12-C13 115°; C14-C15-C17-F18 -66°; hydrogen bond O8-H···N10 2.01 Å	0.95
5	C1-Si2-C5-C6 -104°; C6-C7-O8-H34 -6°; C7-C9-N10-C11 26°; N10-C11-C12-C13 -97°; C14-C15-C17-F18 -173°; hydrogen bond O22-H···N10 2.04 Å	5.69